Computed effects of one substituent (isolated molecules, 298.15 K, ±3 kJ/mol)

Bond dissociation enthalpy:

substituent: molecule | product | bond dissociation enthalpy (kJ/mol)
mercapto: O=NOCC(O)CS | O=NOC[CH]O + [CH2]S | 338
tert-butyl: CC(C)(C)CC(O)CON=O | [CH2]C(C)(C)C + O=NOC[CH]O | 359
fluoro: O=NOCC(O)CF | O=NOC[CH]O + [CH2]F | 369
benzyl: O=NOCC(O)CCc1ccccc1 | O=NOC[CH]O + [CH2]Cc1ccccc1 | 370
hydroxymethyl: O=NOCC(O)CCO | O=NOC[CH]O + [CH2]CO | 372

substituent: molecule | product | bond dissociation enthalpy (kJ/mol)
propynyl: CC#CC(=S)Cc1ccc([N+](=O)[O-])cc1 | CC#C[C]=S + [CH2]c1ccc([N+](=O)[O-])cc1 | 271
acetyl: CC(=O)C(=S)Cc1ccc([N+](=O)[O-])cc1 | CC(=O)[C]=S + [CH2]c1ccc([N+](=O)[O-])cc1 | 287
amino: NC(=S)Cc1ccc([N+](=O)[O-])cc1 | N[C]=S + [CH2]c1ccc([N+](=O)[O-])cc1 | 300
chloromethyl: O=[N+]([O-])c1ccc(CC(=S)CCl)cc1 | [CH2]c1ccc([N+](=O)[O-])cc1 + S=[C]CCl | 307
nitro: O=[N+]([O-])C(=S)Cc1ccc([N+](=O)[O-])cc1 | O=[N+]([O-])[C]=S + [CH2]c1ccc([N+](=O)[O-])cc1 | 316

Hydration of the carbonyl group with O:

substituent: molecule | product | reaction enthalpy (kJ/mol)
mercapto: COC(=O)c1cccc(C(=O)CS)c1 | COC(=O)c1cccc(C(O)(O)CS)c1 | -30
amino: COC(=O)c1cccc(C(=O)CN)c1 | COC(=O)c1cccc(C(O)(O)CN)c1 | -30
dimethylamino: COC(=O)c1cccc(C(=O)CN(C)C)c1 | COC(=O)c1cccc(C(O)(O)CN(C)C)c1 | -30
aminomethyl: COC(=O)c1cccc(C(=O)CCN)c1 | COC(=O)c1cccc(C(O)(O)CCN)c1 | -26
methylthio: COC(=O)c1cccc(C(=O)CSC)c1 | COC(=O)c1cccc(C(O)(O)CSC)c1 | -25